# Computed bonds broken and formed (gas phase, 298.15 K, bond dissociation enthalpies in kJ/mol, from a machine-learned potential, ±2 kJ/mol)

CC(=O)[SiH2]OC[N+](=O)[O-] + [H][H] → CO[SiH2]C(C)=O + O=[NH+][O-]: ΔH -5.6 kJ/mol
  broken: C-N in CC(=O)[SiH2]OC[N+](=O)[O-] 259.8, H-H in [H][H] 435.4
  formed: C-H in CO[SiH2]C(C)=O 406.3, N-H in O=[NH+][O-] 294.5

COC(=O)C1CC(Br)CCC1=O + N → COC(=O)C1CC(N)CCC1=O + Br: ΔH 19.1 kJ/mol
  broken: C-Br in COC(=O)C1CC(Br)CCC1=O 300.5, N-H in N 448.6
  formed: C-N in COC(=O)C1CC(N)CCC1=O 365.3, Br-H in Br 364.7

CC(C)(C)c1cc(N)nc(S)c1 + C → CN + CC(C)(C)c1ccnc(S)c1: ΔH 75.8 kJ/mol
  broken: N-C in CC(C)(C)c1cc(N)nc(S)c1 441.4, C-H in C 438.0
  formed: N-C in CN 352.4, C-H in CC(C)(C)c1ccnc(S)c1 451.2

NCCCCO + C → CCN + CCCO: ΔH 24.4 kJ/mol
  broken: C-C in NCCCCO 356.2, C-H in C 438.0
  formed: C-C in CCN 345.1, C-H in CCCO 424.7